## Computed reaction enthalpies from bond strengths (isolated molecules, 298.15 K, bond dissociation enthalpies in kcal/mol, ±0.5 kcal/mol)

COC(=O)OCC=O + ClCl → COC(=O)OCCl + O=CCl; broken C-C in COC(=O)OCC=O 81.0, Cl-Cl in ClCl 57.8; formed C-Cl in COC(=O)OCCl 82.8, C-Cl in O=CCl 82.9; ΔH 138.8 - 165.7 = -26.9 kcal/mol

O=C(O)CNCC1CC1 + Cl → O=C(O)CCl + NCC1CC1; broken C-N in O=C(O)CNCC1CC1 79.2, Cl-H in Cl 103.0; formed C-Cl in O=C(O)CCl 75.9, N-H in NCC1CC1 99.7; ΔH 182.2 - 175.6 = 6.6 kcal/mol

COCCCCl + Br → ClCCCOCBr + [H][H]; broken C-H in COCCCCl 96.6, Br-H in Br 87.2; formed C-Br in ClCCCOCBr 69.7, H-H in [H][H] 104.1; ΔH 183.8 - 173.8 = 10.0 kcal/mol

FCNCS + S → SCS + NCF; broken C-N in FCNCS 80.4, S-H in S 90.9; formed C-S in SCS 67.4, N-H in NCF 104.0; ΔH 171.3 - 171.4 = -0.1 kcal/mol

CC(=CN(C)C)CO + C → CC + CN(C)C=CCO; broken C-C in CC(=CN(C)C)CO 98.9, C-H in C 104.7; formed C-C in CC 90.0, C-H in CN(C)C=CCO 110.8; ΔH 203.6 - 200.8 = 2.8 kcal/mol